**Conformers (computed, isolated molecules, atoms numbered as in the SMILES, hydrogens last, from a machine-learned potential, ±0.1 kcal/mol)**

O=C(O)/C=C/C=C\C=C\C1CC1

| conformer | shape | energy above the lowest (kcal/mol) |
| --- | --- | --- |
| 1 | O1-C2-O3-H13 0°; O1-C2-C4-C5 1°; C4-C5-C6-C7 -180°; C6-C7-C8-C9 180°; C8-C9-C10-C11 -86° | 0.00 |
| 2 | O1-C2-O3-H13 0°; O1-C2-C4-C5 -179°; C4-C5-C6-C7 -179°; C6-C7-C8-C9 179°; C8-C9-C10-C11 -15° | 0.44 |
| 3 | O1-C2-O3-H13 -1°; O1-C2-C4-C5 179°; C4-C5-C6-C7 -173°; C6-C7-C8-C9 41°; C8-C9-C10-C11 145° | 2.05 |
| 4 | O1-C2-O3-H13 0°; O1-C2-C4-C5 0°; C4-C5-C6-C7 173°; C6-C7-C8-C9 -41°; C8-C9-C10-C11 -90° | 3.05 |
| 5 | O1-C2-O3-H13 0°; O1-C2-C4-C5 -180°; C4-C5-C6-C7 -173°; C6-C7-C8-C9 41°; C8-C9-C10-C11 20° | 3.46 |

ClC1CCSCC1

| conformer | shape | energy above the lowest (kcal/mol) |
| --- | --- | --- |
| 1 | Cl1 on C2 axial | 0.00 |
| 2 | Cl1 on C2 equatorial | 0.14 |
| 3 | differs in other angles | 5.05 |
| 4 | differs in other angles | 6.00 |

PCOc1ccccc1

| conformer | shape | energy above the lowest (kcal/mol) |
| --- | --- | --- |
| 1 | H10-P1-C2-O3 -48°; P1-C2-O3-C4 -180°; C2-O3-C4-C5 0° | 0.00 |
| 2 | H10-P1-C2-O3 -46°; P1-C2-O3-C4 79°; C2-O3-C4-C5 -176° | 0.47 |
| 3 | H10-P1-C2-O3 81°; P1-C2-O3-C4 179°; C2-O3-C4-C5 -4° | 1.25 |
| 4 | H10-P1-C2-O3 107°; P1-C2-O3-C4 -71°; C2-O3-C4-C5 171° | 1.76 |
| 5 | H10-P1-C2-O3 -175°; P1-C2-O3-C4 -78°; C2-O3-C4-C5 0° | 1.85 |

CP(C)C/N=C/c1ccc([N+](=O)[O-])cc1

| conformer | shape | energy above the lowest (kcal/mol) |
| --- | --- | --- |
| 1 | C1-P2-C4-N5 51°; P2-C4-N5-C6 -109°; N5-C6-C7-C8 180°; C9-C10-N11-O12 0° | 0.00 |
| 2 | C1-P2-C4-N5 -69°; P2-C4-N5-C6 -107°; N5-C6-C7-C8 179°; C9-C10-N11-O12 180° | 1.17 |

CO[C@](O)(C#N)Cc1ccc(C#N)cc1

| conformer | shape | energy above the lowest (kcal/mol) |
| --- | --- | --- |
| 1 | C1-O2-C3-O4 59°; O2-C3-O4-H19 69°; O2-C3-C7-C8 -68°; C3-C7-C8-C9 -96° | 0.00 |
| 2 | C1-O2-C3-O4 60°; O2-C3-O4-H19 -86°; O2-C3-C7-C8 175°; C3-C7-C8-C9 -95° | 1.17 |
| 3 | C1-O2-C3-O4 62°; O2-C3-O4-H19 -83°; O2-C3-C7-C8 59°; C3-C7-C8-C9 -86° | 1.21 |
| 4 | C1-O2-C3-O4 58°; O2-C3-O4-H19 -81°; O2-C3-C7-C8 -62°; C3-C7-C8-C9 -88° | 1.77 |
| 5 | C1-O2-C3-O4 176°; O2-C3-O4-H19 -49°; O2-C3-C7-C8 -177°; C3-C7-C8-C9 -93° | 2.38 |

CS/C=N/C(=O)CC1CC1

| conformer | shape | energy above the lowest (kcal/mol) |
| --- | --- | --- |
| 1 | C1-S2-C3-N4 -2°; C3-N4-C5-O6 -35°; N4-C5-C7-C8 -60°; C5-C7-C8-C9 -147° | 0.00 |
| 2 | C1-S2-C3-N4 0°; C3-N4-C5-O6 -1°; N4-C5-C7-C8 -175°; C5-C7-C8-C9 159° | 0.23 |
| 3 | C1-S2-C3-N4 3°; C3-N4-C5-O6 39°; N4-C5-C7-C8 74°; C5-C7-C8-C9 -84° | 0.33 |
| 4 | C1-S2-C3-N4 -2°; C3-N4-C5-O6 -30°; N4-C5-C7-C8 83°; C5-C7-C8-C9 -81° | 0.43 |
| 5 | C1-S2-C3-N4 2°; C3-N4-C5-O6 28°; N4-C5-C7-C8 -88°; C5-C7-C8-C9 152° | 0.44 |